Enthalpies of isomers (computed, gas phase, 298.15 K)

C7H15N3O (±0.9 kJ/mol):

| isomer | enthalpy above the lowest of these (kJ/mol) |
| --- | --- |
| CC(=O)N[C@@H]1CCC[C@@H](N)N1 | 4 |
| CC(=O)N[C@@H]1CCC[C@H](N)N1 | 0 |

C11H21F3N2O3S (±1.3 kJ/mol):

| isomer | enthalpy above the lowest of these (kJ/mol) |
| --- | --- |
| CC(C)([C@@H]1CC[C@](O)(C(F)F)[C@@H](F)C1)[C@@H](N)S(N)(=O)=O | 24 |
| CC(C)([C@@H]1CC[C@@](O)(C(F)F)[C@H](F)C1)[C@@H](N)S(N)(=O)=O | 5 |
| CC(C)([C@@H]1CC[C@@](O)(C(F)F)[C@@H](F)C1)[C@@H](N)S(N)(=O)=O | 1 |
| CC(C)([C@@H]1CC[C@@](O)(C(F)F)[C@H](F)C1)[C@H](N)S(N)(=O)=O | 0 |

C4H8ClNO2S (±1.7 kJ/mol):

| isomer | enthalpy above the lowest of these (kJ/mol) |
| --- | --- |
| C=CCNS(=O)(=O)CCl | 111 |
| C=CCS(=O)(=O)NCCl | 89 |
| NS(=O)(=O)[C@H]1C[C@H](Cl)C1 | 69 |
| CS[C@@H](N)C(=O)OCCl | 6 |
| CSCOC(=O)[C@@H](N)Cl | 0 |

C4H7FO4 (±0.8 kJ/mol):

| isomer | enthalpy above the lowest of these (kJ/mol) |
| --- | --- |
| O=C(O)C[C@@H](O)[C@H](O)F | 5 |
| O=C(O)C[C@@H](O)[C@@H](O)F | 0 |

C8H14N2O (±2 kJ/mol):

| isomer | enthalpy above the lowest of these (kJ/mol) |
| --- | --- |
| C#C[C@@H]1CN(N(C)C)CCO1 | 354 |
| C#CN1CCO[C@@H](N(C)C)C1 | 278 |
| C=C[C@@H]1CCN(NC(C)=O)C1 | 110 |
| C=CCNC(=O)[C@@H](N)C1CC1 | 93 |
| O=CN1CCN(C2CC2)CC1 | 88 |
| CC(C)N1CCO[C@@H](C#N)C1 | 87 |
| CC(C)[C@@H]1CN(C#N)CCO1 | 74 |
| C=CCNC(=O)[C@@H](N)CC=C | 64 |
| NC(=O)[C@@H]1CCN(C2CC2)C1 | 43 |
| C=CN1CCN(C(C)=O)CC1 | 37 |
| C=CN1CC[C@@H](NC(C)=O)C1 | 17 |
| NC(=O)N1CC[C@@H](C2CC2)C1 | 0 |

C8H17NOSi (±0.9 kJ/mol):

| isomer | enthalpy above the lowest of these (kJ/mol) |
| --- | --- |
| CC(=O)N/C(C)=C/[Si](C)(C)C | 0 |
| CC(=O)N/C(C)=C\[Si](C)(C)C | 0 |

C6H10BF3O2 (±0.9 kJ/mol):

| isomer | enthalpy above the lowest of these (kJ/mol) |
| --- | --- |
| OB(O)[C@@H]1CC[C@H](C(F)(F)F)C1 | 2 |
| OB(O)[C@@H]1CC[C@@H](C(F)(F)F)C1 | 0 |

C9H11NO2 (±2 kJ/mol):

| isomer | enthalpy above the lowest of these (kJ/mol) |
| --- | --- |
| CC#C[C@@H]1C=CCC[C@H]1[N+](=O)[O-] | 10 |
| O=[N+]([O-])[C@H]1C=C[C@@H](C2CC2)C=C1 | 0 |